# Calculated vibrations (isolated molecules, harmonic)

## C(=N/c1cccc(/C=C/c2nccs2)c1)/c1ccccc1, C18H14N2S

Frequencies (harmonic, cm-1): 7, 22, 35, 50, 58, 71, 112, 120, 176, 189, 243, 253, 264, 293, 322, 410, 431, 436, 464, 477, 514, 525, 566, 568, 610, 616, 625, 644, 699, 707, 721, 726, 732, 766, 779, 805, 836, 859, 862, 863, 893, 906, 908, 916, 930, 971, 981, 988, 993, 995, 1011, 1014, 1017, 1049, 1078, 1102, 1105, 1113, 1167, 1175, 1181, 1202, 1219, 1228, 1247, 1296, 1322, 1332, 1343, 1343, 1357, 1361, 1422, 1452, 1467, 1486, 1515, 1530, 1531, 1623, 1626, 1642, 1648, 1677, 1688, 3101, 3167, 3172, 3174, 3181, 3186, 3189, 3194, 3196, 3206, 3207, 3212, 3228, 3267
Zero-point energy: 170.4 kcal/mol
Entropy at 298.15 K (vibrations below 60 cm^-1 counted as 60): 569.3 J/(mol K)
Rotational constants (GHz): 0.385, 0.176, 0.134

## C(=C/c1ncnc2c1CCC2)/c1ncn[nH]1, C11H11N5

Frequencies (harmonic, cm-1): 25, 75, 117, 120, 142, 166, 198, 240, 256, 270, 436, 445, 506, 514, 563, 591, 630, 648, 677, 680, 712, 783, 827, 834, 862, 867, 879, 901, 908, 929, 979, 981, 985, 1011, 1027, 1058, 1059, 1123, 1143, 1160, 1204, 1214, 1224, 1240, 1256, 1271, 1304, 1320, 1326, 1346, 1352, 1355, 1371, 1396, 1469, 1480, 1484, 1492, 1499, 1510, 1563, 1603, 1619, 1685, 3034, 3044, 3064, 3098, 3119, 3129, 3174, 3187, 3193, 3270, 3412
Zero-point energy: 135.3 kcal/mol
Entropy at 298.15 K (vibrations below 60 cm^-1 counted as 60): 460.2 J/(mol K)
Rotational constants (GHz): 1.562, 0.279, 0.239

## C(=C\c1ncnc2c1CCC2)/c1ncn[nH]1, C11H11N5

Frequencies (harmonic, cm-1): 36, 55, 61, 108, 142, 165, 189, 228, 238, 281, 349, 408, 503, 506, 537, 562, 579, 622, 630, 689, 716, 734, 785, 837, 864, 873, 888, 903, 910, 926, 977, 982, 991, 1000, 1024, 1054, 1058, 1122, 1138, 1158, 1206, 1216, 1222, 1225, 1246, 1269, 1305, 1312, 1321, 1333, 1337, 1344, 1355, 1411, 1424, 1476, 1480, 1491, 1494, 1510, 1581, 1610, 1623, 1700, 3036, 3043, 3062, 3100, 3118, 3127, 3183, 3187, 3192, 3273, 3668
Zero-point energy: 134.8 kcal/mol
Entropy at 298.15 K (vibrations below 60 cm^-1 counted as 60): 474.5 J/(mol K)
Rotational constants (GHz): 1.444, 0.236, 0.204

## C(=C\c1ncnn1CSc1ccccc1)/c1ncsn1, C13H11N5S2

Frequencies (harmonic, cm-1): 23, 23, 52, 58, 68, 85, 101, 114, 148, 200, 219, 260, 283, 294, 335, 398, 410, 412, 423, 496, 508, 521, 622, 642, 669, 698, 703, 705, 711, 727, 748, 757, 765, 834, 854, 858, 869, 879, 881, 909, 911, 942, 965, 987, 990, 991, 1009, 1016, 1044, 1092, 1095, 1119, 1175, 1194, 1196, 1221, 1258, 1275, 1304, 1307, 1313, 1323, 1342, 1343, 1347, 1423, 1429, 1468, 1473, 1485, 1511, 1518, 1558, 1620, 1630, 1698, 3094, 3161, 3181, 3187, 3194, 3202, 3204, 3209, 3211, 3230, 3268
Zero-point energy: 142.9 kcal/mol
Entropy at 298.15 K (vibrations below 60 cm^-1 counted as 60): 560.1 J/(mol K)
Rotational constants (GHz): 0.523, 0.206, 0.177

## C(=C/c1ncsn1)/c1ccccc1, C10H8N2S

Frequencies (harmonic, cm-1): 23, 33, 88, 156, 170, 252, 280, 410, 424, 490, 512, 534, 574, 628, 674, 700, 708, 754, 769, 803, 834, 853, 856, 867, 882, 939, 958, 987, 999, 1004, 1018, 1050, 1102, 1172, 1182, 1200, 1243, 1266, 1326, 1348, 1358, 1377, 1456, 1479, 1499, 1535, 1625, 1651, 1690, 3146, 3174, 3182, 3193, 3193, 3203, 3209, 3230
Zero-point energy: 99.0 kcal/mol
Entropy at 298.15 K (vibrations below 60 cm^-1 counted as 60): 427.8 J/(mol K)
Rotational constants (GHz): 1.839, 0.387, 0.340

## C(=C\c1ncsn1)/c1ccccc1, C10H8N2S

Frequencies (harmonic, cm-1): 24, 59, 78, 105, 200, 250, 289, 319, 408, 479, 495, 515, 572, 627, 662, 698, 726, 760, 775, 836, 851, 856, 865, 879, 882, 932, 966, 988, 1001, 1010, 1017, 1050, 1101, 1173, 1201, 1224, 1259, 1272, 1323, 1336, 1353, 1363, 1436, 1483, 1506, 1535, 1626, 1650, 1690, 3168, 3176, 3183, 3192, 3199, 3203, 3210, 3230
Zero-point energy: 99.0 kcal/mol
Entropy at 298.15 K (vibrations below 60 cm^-1 counted as 60): 433.4 J/(mol K)
Rotational constants (GHz): 3.166, 0.260, 0.240